## Isomers, calculated (gas phase, 298.15 K)

### C9H7F4NO (±0.7 kcal/mol)

isomer: ΔH relative to the lowest isomer listed (kcal/mol)
- O/N=C(\CF)c1ccc(C(F)(F)F)cc1: 4.2
- O/N=C(\F)Cc1ccc(C(F)(F)F)cc1: 0.0

### C6H7NO4S (±0.5 kcal/mol)

- COC(=O)c1cc([S@@](C)=O)no1: 1.1
- CC(=O)Oc1cc([S@@](C)=O)on1: 0.0

### C9H16O (±0.2 kcal/mol)

- C=C[C@@H]1CC[C@H](OCC)C1: 0.1
- C=C[C@@H]1CC[C@@H](OCC)C1: 0.0

### C11H14O3S (±0.7 kcal/mol)

- C[S@@](=O)C[C@H](CC=O)Oc1ccccc1: 22.5
- O=C(OCc1cccs1)OCC1CCC1: 9.3
- CS(=O)(=O)C[C@@H](CC=O)c1ccccc1: 1.6
- CS(=O)(=O)[C@@H](CC=O)Cc1ccccc1: 0.0

### C11H14O (±0.2 kcal/mol)

- OCC/C=C\Cc1ccccc1: 0.5
- OCC/C=C/Cc1ccccc1: 0.0

### C17H22O (±0.3 kcal/mol)

- C=C[C@@H](CC(C)=O)C[C@H](C=C)c1ccc(C)cc1: 0.2
- C=C[C@@H](CC(C)=O)C[C@@H](C=C)c1ccc(C)cc1: 0.0

### C10H14BrNO (±0.6 kcal/mol)

- COC[C@@H](Br)CCc1ccncc1: 10.3
- COc1ccc([C@@H](Br)CCN)cc1: 7.0
- COc1ccc(C[C@@H](Br)CN)cc1: 5.2
- OCCCC[C@@H](Br)c1ccncc1: 3.5
- CO[C@@H](Br)CCc1ccc(N)cc1: 0.0

### C10H12N2O2 (±0.6 kcal/mol)

- Nc1ccc([C@@H](C[C@H]2CO2)N=O)cc1: 94.1
- N=C(Cc1ccncc1)OC[C@@H]1CO1: 56.9
- O=CN(Cc1ccncc1)C[C@@H]1CO1: 48.7
- O=CCNC(=O)NCc1ccccc1: 9.6
- NC(=O)CN(C=O)Cc1ccccc1: 0.0